**Heats of reaction, calculated (gas phase, 298.15 K, machine-learned potential, ±3 kJ/mol)**

reaction	reaction enthalpy (kJ/mol)
OCc1c[nH]c(Cc2ccccc2)n1 + ClCl = OC(Cl)c1c[nH]c(Cc2ccccc2)n1 + Cl	-142
OCc1c[nH]c(Cc2ccccc2)n1 = O=Cc1c[nH]c(Cc2ccccc2)n1 + [H][H]	61
OCc1c[nH]c(Cc2ccccc2)n1 + ClCl = OCc1c[nH]c(Cc2ccccc2Cl)n1 + Cl	-127
OCc1c[nH]c(Cc2ccccc2)n1 + C = Cc1ccccc1 + Cc1nc(CO)c[nH]1	14
OCc1c[nH]c(Cc2ccccc2)n1 + ClCl = OCc1c[nH]c(C(Cl)c2ccccc2)n1 + Cl	-113
OCc1c[nH]c(Cc2ccccc2)n1 + C = CO + Cc1c[nH]c(Cc2ccccc2)n1	24
OCc1c[nH]c(Cc2ccccc2)n1 + O[N+](=O)[O-] = O=[N+]([O-])c1ccccc1Cc1nc(CO)c[nH]1 + O	-127
OCc1c[nH]c(Cc2ccccc2)n1 + ClCl = OCc1c[nH]c(Cc2ccc(Cl)cc2)n1 + Cl	-121
O=C(O)C1NCNC(C(F)F)C1O = O=C(O)C1C=C(C(F)F)NCN1 + O	40
O=C(O)C1NCNC(C(F)F)C1O = OC1CNCNC1C(F)F + O=C=O	-24
O=C(O)C1NCNC(C(F)F)C1O + CN = CNC(=O)C1NCNC(C(F)F)C1O + O	-43
O=C(O)C1NCNC(C(F)F)C1O = O=C(O)C1NCNC(C(F)F)C1=O + [H][H]	103
O=C(O)C1NCNC(C(F)F)C1O + ClCl = O=C(O)C1(Cl)NCNC(C(F)F)C1O + Cl	-111
O=C(O)C1NCNC(C(F)F)C1O + ClCl = O=C(O)C1NCNC(C(F)F)C1(O)Cl + Cl	-130
O=C(O)C1NCNC(C(F)F)C1O + C = CC1NCNC(C(F)F)C1O + O=CO	33
O=C(O)C1NCNC(C(F)F)C1O = O=C(O)C1=CC(C(F)F)NCN1 + O	23
C1CC2CNC2CS1 + ClCl = ClC1CSCC2NCC12 + Cl	-135
C1CC2CNC2CS1 + OO = O=S1CCC2CNC2C1 + O	-218
C1CC2CNC2CS1 + ClCl = ClC12CCSCC1NC2 + Cl	-141
CC(=O)Oc1ccc(C)s1 + ClCl = CC(=O)Oc1sc(C)cc1Cl + Cl	-116
CC(=O)Oc1ccc(C)s1 + O[N+](=O)[O-] = CC(=O)Oc1sc(C)cc1[N+](=O)[O-] + O	-120
CC(=O)Oc1ccc(C)s1 + O = CC(=O)O + Cc1ccc(O)s1	-6
CC(=O)Oc1ccc(C)s1 + ClCl = CC(=O)Oc1cc(Cl)c(C)s1 + Cl	-119
CC(=O)Oc1ccc(C)s1 + ClCl = CC(=O)Oc1ccc(CCl)s1 + Cl	-117
CC(=O)Oc1ccc(C)s1 + ClCl = Cc1ccc(OC(=O)CCl)s1 + Cl	-94
CC(=O)Oc1ccc(C)s1 + O[N+](=O)[O-] = CC(=O)Oc1cc([N+](=O)[O-])c(C)s1 + O	-122
CC(=O)Oc1ccc(C)s1 + C = CC + Cc1ccc(OC=O)s1	43
O=C(CS)Nc1cccc(F)c1 + C = CCS + O=CNc1cccc(F)c1	38
O=C(CS)Nc1cccc(F)c1 + O[N+](=O)[O-] = O=C(CS)Nc1cc(F)cc([N+](=O)[O-])c1 + O	-121
O=C(CS)Nc1cccc(F)c1 + O[N+](=O)[O-] = O=C(CS)Nc1cccc(F)c1[N+](=O)[O-] + O	-89
O=C(CS)Nc1cccc(F)c1 + C = CC(=O)Nc1cccc(F)c1 + CS	16
O=C(CS)Nc1cccc(F)c1 + O = Nc1cccc(F)c1 + O=C(O)CS	18
O=C(CS)Nc1cccc(F)c1 + ClCl = O=C(CS)Nc1ccc(Cl)c(F)c1 + Cl	-110
O=C(CS)Nc1cccc(F)c1 + ClCl = O=C(Nc1cccc(F)c1)C(S)Cl + Cl	-101
O=C(CS)Nc1cccc(F)c1 + ClCl = O=C(CS)Nc1cccc(F)c1Cl + Cl	-113
C=CCc1cc(-c2ccc(F)cc2)no1 + ClCl = C=CC(Cl)c1cc(-c2ccc(F)cc2)no1 + Cl	-110
C=CCc1cc(-c2ccc(F)cc2)no1 + C = C=C + CCc1cc(-c2ccc(F)cc2)no1	19
C=CCc1cc(-c2ccc(F)cc2)no1 + ClCl = C=CCc1cc(-c2ccc(F)c(Cl)c2)no1 + Cl	-111
C=CCc1cc(-c2ccc(F)cc2)no1 + BrBr = Fc1ccc(-c2cc(CC(Br)CBr)on2)cc1	-122
C=CCc1cc(-c2ccc(F)cc2)no1 + O[N+](=O)[O-] = C=CCc1onc(-c2ccc(F)cc2)c1[N+](=O)[O-] + O	-96
C=CCc1cc(-c2ccc(F)cc2)no1 + Cl = Fc1ccc(-c2cc(CCCCl)on2)cc1	-68
C=CCc1cc(-c2ccc(F)cc2)no1 + Cl = CC(Cl)Cc1cc(-c2ccc(F)cc2)no1	-74
C=CCc1cc(-c2ccc(F)cc2)no1 + [H][H] = CCCc1cc(-c2ccc(F)cc2)no1	-130